## Calculated electron affinities of radicals (gas phase, 298.15 K, from a machine-learned potential, ±2 kJ/mol)

radical: anion | electron affinity (kJ/mol)
C[C](CS)C(=O)O: C[C-](CS)C(=O)O | 179.0
CC(=O)[CH]CCOC(C)=O: CC(=O)[CH-]CCOC(C)=O | 195.0
[CH2]C(=O)CCCOC(C)=O: [CH2-]C(=O)CCCOC(C)=O | 195.9
[CH2]C(=O)OCCCC(C)=O: [CH2-]C(=O)OCCCC(C)=O | 205.3
[CH2]C(=O)Oc1nccc(C=C)n1: C=Cc1ccnc(OC([CH2-])=O)n1 | 217.7
O=CCNC(=O)[C](Cl)CCO: O=CCNC(=O)[C-](Cl)CCO | 218.2
O=C[CH]NC(=O)C(Cl)CCO: O=C[CH-]NC(=O)C(Cl)CCO | 238.1
CC(C[S])C(=O)O: CC(C[S-])C(=O)O | 282.0
N#C[CH]C(=O)Oc1ccccc1: N#C[CH-]C(=O)Oc1ccccc1 | 298.8
C=Cc1cccc([N]C(=O)C[N+](=O)[O-])c1: C=Cc1cccc([N-]C(=O)C[N+](=O)[O-])c1 | 323.5
CC(CS)C([O])=O: CC(CS)C(=O)[O-] | 358.2
O=CC[N]C(=O)C(Cl)CCO: O=CC[N-]C(=O)C(Cl)CCO | 380.3